Computed enthalpies of isomers (gas phase, 298.15 K, from a machine-learned potential, ±0.9 kJ/mol)

**C6H9FOS**

isomer: enthalpy above the lowest of these (kJ/mol)
F[C@@H]1[C@@H](S)[C@@H]2COC[C@@H]12: 105
F[C@@H]1[C@@H](S)[C@H]2COC[C@@H]12: 0
F[C@@H]1[C@@H](S)[C@@H]2COC[C@H]12: 3
F[C@@H]1[C@@H](S)[C@H]2COC[C@H]12: 124

**C8H9NO3**

CC#C[C@@H]1C(=O)OC[C@@H]1C(N)=O: 10
CC#C[C@@H]1C(=O)OC[C@H]1C(N)=O: 0